## Conformers (computed, isolated molecules, atoms numbered as in the SMILES, hydrogens last, machine-learned potential, ±0.004 eV)

### C[Si](C)(C)[C@]1([Si](C)(C)COC[N+](=O)[O-])CCc2ncsc21

conformer: shape | ΔE (eV)
- 1: C1-Si2-C5-Si6 50°; Si2-C5-Si6-C7 45°; C5-Si6-C9-O10 51°; Si6-C9-O10-C11 -147°; C9-O10-C11-N12 -76° | 0.000
- 2: C1-Si2-C5-Si6 169°; Si2-C5-Si6-C7 50°; C5-Si6-C9-O10 170°; Si6-C9-O10-C11 164°; C9-O10-C11-N12 -79° | 0.005
- 3: C1-Si2-C5-Si6 47°; Si2-C5-Si6-C7 -73°; C5-Si6-C9-O10 54°; Si6-C9-O10-C11 153°; C9-O10-C11-N12 75° | 0.018
- 4: C1-Si2-C5-Si6 174°; Si2-C5-Si6-C7 164°; C5-Si6-C9-O10 72°; Si6-C9-O10-C11 -176°; C9-O10-C11-N12 78° | 0.031
- 5: C1-Si2-C5-Si6 -176°; Si2-C5-Si6-C7 71°; C5-Si6-C9-O10 -52°; Si6-C9-O10-C11 -180°; C9-O10-C11-N12 -77° | 0.041

### C[Si](C)(C)[C@]12[C@H](CN)CSC[C@H]1[C@H]2B(O)O

- 1: C1-Si2-C5-C6 43°; C5-C6-C7-N8 66°; C6-C7-N8-H29 -177°; C12-C13-B14-O15 -146°; C13-B14-O15-H37 -179° | 0.000
- 2: C1-Si2-C5-C6 43°; C5-C6-C7-N8 171°; C6-C7-N8-H29 -53°; C12-C13-B14-O15 -150°; C13-B14-O15-H37 180° | 0.002
- 3: C1-Si2-C5-C6 50°; C5-C6-C7-N8 -74°; C6-C7-N8-H29 170°; C12-C13-B14-O15 144°; C13-B14-O15-H37 -1° | 0.047
- 4: C1-Si2-C5-C6 50°; C5-C6-C7-N8 -74°; C6-C7-N8-H29 171°; C12-C13-B14-O15 -151°; C13-B14-O15-H37 179° | 0.051

### C[Si](C)(C)[C@]12C[C@H](Cc3ncsn3)N(C(=O)NC3CC3)CC[C@@H]1C2

- 1: C1-Si2-C5-C6 163°; C6-C7-C8-C9 175°; C7-C8-C9-N10 -47°; C7-N14-C15-O16 162°; N14-C15-N17-C18 -175°; hydrogen bond N17-H···N10 2.22 Å | 0.000
- 2: C1-Si2-C5-C6 38°; C6-C7-C8-C9 176°; C7-C8-C9-N10 -51°; C7-N14-C15-O16 163°; N14-C15-N17-C18 -170°; hydrogen bond N17-H···N10 2.23 Å | 0.043
- 3: C1-Si2-C5-C6 -30°; C6-C7-C8-C9 -178°; C7-C8-C9-N10 -59°; C7-N14-C15-O16 177°; N14-C15-N17-C18 176° | 0.095
- 4: C1-Si2-C5-C6 40°; C6-C7-C8-C9 175°; C7-C8-C9-N10 99°; C7-N14-C15-O16 0°; N14-C15-N17-C18 172° | 0.097
- 5: C1-Si2-C5-C6 61°; C6-C7-C8-C9 70°; C7-C8-C9-N10 58°; C7-N14-C15-O16 -13°; N14-C15-N17-C18 -172° | 0.144

### C[Si](C)(C)[C@]12C[C@@H](Cc3ncsn3)N(C(=O)NC3CC3)CC[C@@H]1C2

- 1: C1-Si2-C5-C6 39°; C6-C7-C8-C9 -68°; C7-C8-C9-N10 -57°; C7-N14-C15-O16 -1°; N14-C15-N17-C18 174° | 0.000
- 2: C1-Si2-C5-C6 34°; C6-C7-C8-C9 -74°; C7-C8-C9-N10 100°; C7-N14-C15-O16 -2°; N14-C15-N17-C18 172° | 0.019
- 3: C1-Si2-C5-C6 66°; C6-C7-C8-C9 -76°; C7-C8-C9-N10 168°; C7-N14-C15-O16 -8°; N14-C15-N17-C18 -173° | 0.041
- 4: C1-Si2-C5-C6 -168°; C6-C7-C8-C9 -69°; C7-C8-C9-N10 -58°; C7-N14-C15-O16 174°; N14-C15-N17-C18 173° | 0.116
- 5: C1-Si2-C5-C6 37°; C6-C7-C8-C9 -68°; C7-C8-C9-N10 -59°; C7-N14-C15-O16 8°; N14-C15-N17-C18 42° | 0.123

### C[Si](C)(C)[C@]12C[C@H](NN)[C@H]([N+](=O)[O-])CC[C@H]1CCCO2

- 1: C1-Si2-C5-C6 163°; C6-C7-N8-N9 70°; C7-N8-N9-H34 89°; C7-C10-N11-O12 -35°; Si2 on C5 axial; C6 on C5 equatorial; C15 on C16 axial | 0.000
- 2: C1-Si2-C5-C6 44°; C6-C7-N8-N9 74°; C7-N8-N9-H34 -88°; C7-C10-N11-O12 141°; Si2 on C5 axial; C6 on C5 equatorial; C15 on C16 axial | 0.068
- 3: C1-Si2-C5-C6 -56°; C6-C7-N8-N9 -177°; C7-N8-N9-H34 95°; C7-C10-N11-O12 -103° | 0.093

### C[Si](C)(C)[C@]12C[C@H](NN)[C@@H]([N+](=O)[O-])CC[C@H]1CCCO2

- 1: C1-Si2-C5-C6 163°; C6-C7-N8-N9 -52°; C7-N8-N9-H34 -150°; C7-C10-N11-O12 -132°; Si2 on C5 axial; C6 on C5 equatorial; C15 on C16 axial | 0.000
- 2: C1-Si2-C5-C6 162°; C6-C7-N8-N9 -71°; C7-N8-N9-H34 -94°; C7-C10-N11-O12 -93°; Si2 on C5 axial; C6 on C5 equatorial; C15 on C16 axial | 0.008
- 3: C1-Si2-C5-C6 44°; C6-C7-N8-N9 70°; C7-N8-N9-H34 -163°; C7-C10-N11-O12 -138°; Si2 on C5 axial; C6 on C5 equatorial; C15 on C16 axial | 0.046
- 4: C1-Si2-C5-C6 -76°; C6-C7-N8-N9 -53°; C7-N8-N9-H34 94°; C7-C10-N11-O12 -126°; Si2 on C5 axial; C6 on C5 equatorial; C15 on C16 axial | 0.084
- 5: C1-Si2-C5-C6 162°; C6-C7-N8-N9 80°; C7-N8-N9-H34 -88°; C7-C10-N11-O12 68°; Si2 on C5 axial; C6 on C5 equatorial; C15 on C16 axial | 0.119